**Geometry of FC(F)[C@H]1CN[C@@H]2CCC[C@H]2C1, C9H15F2N (calculated, gas phase, Å, at the energy minimum)**

27
FC(F)[C@H]1CN[C@@H]2CCC[C@H]2C1
F -0.812 3.550 -0.054
H -2.830 1.019 -0.117
C 0.709 -0.422 0.426
C -0.168 -0.874 -0.731
C 0.230 -2.330 -0.897
N -1.562 -0.611 -0.429
H -0.275 -2.914 -0.126
C 0.549 1.065 0.671
C -0.941 1.371 0.860
H 2.070 -3.157 -0.053
H -2.156 -0.971 -1.165
F -2.473 3.115 1.297
H 0.354 -0.965 1.310
H 0.926 1.620 -0.193
H 2.298 -2.397 -1.611
H -1.488 1.371 -1.216
H 2.547 -0.274 -0.681
H -0.046 -2.745 -1.866
C 1.761 -2.314 -0.668
H 1.118 1.393 1.544
C -1.158 2.847 1.062
H -0.584 3.253 1.895
C -1.774 0.831 -0.302
C 2.076 -0.961 0.024
H 0.159 -0.312 -1.626
H 2.753 -1.071 0.871
H -1.285 0.882 1.776

Rotational constants (GHz): 2.208, 0.508, 0.453